Binding of pairs of molecules (calculated, isolated molecules, best geometry found, against the relaxed molecules far apart, from a machine-learned potential, ±0.004 eV)

{"pair": "hydrogen chloride (Cl) with ethane (CC)", "interaction_energy_ev": -0.061}
{"pair": "COCCCl with benzene (c1ccccc1)", "interaction_energy_ev": -0.153}
{"pair": "CC[C@@H]([SiH3])Br with hydrogen bromide (Br)", "interaction_energy_ev": -0.168}
{"pair": "formic acid (O=CO) with trimethylamine (CN(C)C)", "interaction_energy_ev": -0.188}
{"pair": "N=C(O)CCO with formamide (NC=O)", "interaction_energy_ev": -0.431}
{"pair": "C[S@@](=O)/C=N/N with methanol (CO)", "interaction_energy_ev": -0.483}

10
Cl and CC, interaction energy -0.061 eV
Cl 2.2861 0.0244 -2.2032
H 1.3273 0.4941 -1.5037
C -0.3189 -0.7663 0.7321
C -0.5797 0.6332 0.1924
H -1.1948 -1.4009 0.6108
H 0.5106 -1.2465 0.2147
H -0.0740 -0.7363 1.7922
H 0.2857 1.2823 0.3334
H -1.4180 1.1050 0.7019
H -0.8242 0.6110 -0.8706

24
COCCCl and c1ccccc1, interaction energy -0.153 eV
C 2.4375 -2.0831 -2.2180
O 1.5405 -2.3820 -1.1754
C 0.8180 -1.2460 -0.7747
C -0.0332 -1.5948 0.4144
Cl 0.9585 -1.8612 1.8748
H 2.9490 -3.0045 -2.4794
H 3.1743 -1.3389 -1.9014
H 1.9103 -1.7015 -3.0984
H 0.1581 -0.9052 -1.5846
H 1.4953 -0.4222 -0.5229
H -0.7191 -0.7844 0.6419
H -0.5827 -2.5136 0.2327
C 0.1745 1.9841 0.8343
C -0.4047 1.6040 2.0405
C -1.7559 1.2761 2.0893
C -2.5271 1.3265 0.9320
C -1.9472 1.7052 -0.2751
C -0.5961 2.0349 -0.3234
H 1.2251 2.2360 0.7965
H 0.1972 1.5505 2.9360
H -2.2046 0.9756 3.0254
H -3.5764 1.0700 0.9702
H -2.5463 1.7450 -1.1740
H -0.1450 2.3297 -1.2606

16
CC[C@@H]([SiH3])Br and Br, interaction energy -0.168 eV
C 1.9603 0.1270 -0.3055
C 0.7992 0.4730 0.6142
C -0.5589 0.0088 0.1102
Si -1.9860 0.3606 1.2844
Br -1.0194 0.9222 -1.5791
H 1.8665 0.6377 -1.2625
H 2.9060 0.4234 0.1443
H 1.9954 -0.9449 -0.4981
H 0.9488 -0.0087 1.5858
H 0.7668 1.5485 0.7997
H -0.5240 -1.0452 -0.1680
H -3.2479 -0.1321 0.7087
H -1.7151 -0.3274 2.5645
H -2.0543 1.8150 1.5124
Br 0.1588 -2.6023 -2.8008
H -0.2961 -1.2558 -2.7102